Reaction enthalpies from bond strengths, computed (gas phase, 298.15 K, bond dissociation enthalpies in kJ/mol, ±2 kJ/mol)

CC(=O)CNC(=O)C(C)CC1CC1 + N (ammonia) -> CC(=O)CNN + CC(C=O)CC1CC1
Broken: N-C in CC(=O)CNC(=O)C(C)CC1CC1 410.7, N-H in N (ammonia) 448.6
Formed: N-N in CC(=O)CNN 275.2, C-H in CC(C=O)CC1CC1 371.8
ΔH = 859.3 - 647.0 = 212.3 kJ/mol

O=[N+]([O-])CC(O)CC1CC1 + Cl (hydrogen chloride) -> O=[N+]([O-])CC(O)CCl + C1CC1 (cyclopropane)
Broken: C-C in O=[N+]([O-])CC(O)CC1CC1 417.7, Cl-H in Cl (hydrogen chloride) 431.1
Formed: C-Cl in O=[N+]([O-])CC(O)CCl 354.5, C-H in C1CC1 (cyclopropane) 454.7
ΔH = 848.8 - 809.2 = 39.6 kJ/mol

O=CCN=CCc1ccccc1 + S (hydrogen sulfide) -> O=CCN=CS + Cc1ccccc1 (toluene)
Broken: C-C in O=CCN=CCc1ccccc1 330.7, S-H in S (hydrogen sulfide) 380.5
Formed: C-S in O=CCN=CS 327.2, C-H in Cc1ccccc1 (toluene) 374.7
ΔH = 711.2 - 701.9 = 9.3 kJ/mol